Enthalpies of homolysis, computed (gas phase, 298.15 K, some bonds left out, ±2 kJ/mol)

COC1CCCC(C(C)C)N1

| bond | radicals formed | enthalpy of homolysis (kJ/mol) |
| --- | --- | --- |
| C-H | COC1[CH]CCC(C(C)C)N1 + hydrogen atom ([H]) | 424.7 |
| C-H | [CH2]C(C)C1CCCC(OC)N1 + hydrogen atom ([H]) | 422.7 |
| C-H | COC1CC[CH]C(C(C)C)N1 + hydrogen atom ([H]) | 418.2 |
| C-H | COC1C[CH]CC(C(C)C)N1 + hydrogen atom ([H]) | 415.5 |
| C-H | COC1CCCC([C](C)C)N1 + hydrogen atom ([H]) | 412.2 |
| C-H | [CH2]OC1CCCC(C(C)C)N1 + hydrogen atom ([H]) | 399.2 |
| N-H | COC1CCCC(C(C)C)[N]1 + hydrogen atom ([H]) | 397.6 |
| C-H | CO[C]1CCCC(C(C)C)N1 + hydrogen atom ([H]) | 392.8 |
| C-H | COC1CCC[C](C(C)C)N1 + hydrogen atom ([H]) | 386.7 |
| C-C | C[CH]C1CCCC(OC)N1 + methyl radical ([CH3]) | 366.2 |
| C-O | methoxy radical (C[O]) + CC(C)C1CCC[CH]N1 | 354.4 |
| C-O | methyl radical ([CH3]) + CC(C)C1CCCC([O])N1 | 352.0 |
| C-C | COC1CCC[CH]N1 + isopropyl radical (C[CH]C) | 347.2 |

COC1CCCC(C(N)=O)N1

| bond | radicals formed | enthalpy of homolysis (kJ/mol) |
| --- | --- | --- |
| N-H | COC1CCCC(C([NH])=O)N1 + hydrogen atom ([H]) | 473.1 |
| C-H | COC1[CH]CCC(C(N)=O)N1 + hydrogen atom ([H]) | 423.3 |
| C-H | COC1CC[CH]C(C(N)=O)N1 + hydrogen atom ([H]) | 421.4 |
| C-N | COC1CCCC([C]=O)N1 + amino radical ([NH2]) | 416.7 |
| C-H | COC1C[CH]CC(C(N)=O)N1 + hydrogen atom ([H]) | 416.3 |
| C-H | CO[C]1CCCC(C(N)=O)N1 + hydrogen atom ([H]) | 400.6 |
| C-H | [CH2]OC1CCCC(C(N)=O)N1 + hydrogen atom ([H]) | 399.9 |
| N-H | COC1CCCC(C(N)=O)[N]1 + hydrogen atom ([H]) | 394.6 |
| C-H | COC1CCC[C](C(N)=O)N1 + hydrogen atom ([H]) | 362.3 |
| C-O | methoxy radical (C[O]) + NC(=O)C1CCC[CH]N1 | 355.8 |
| C-O | methyl radical ([CH3]) + NC(=O)C1CCCC([O])N1 | 352.7 |
| C-C | COC1CCC[CH]N1 + N[C]=O | 350.9 |

COC1CCCC(C2CC2)N1

| bond | radicals formed | enthalpy of homolysis (kJ/mol) |
| --- | --- | --- |
| C-H | COC1CCCC(C2[CH]C2)N1 + hydrogen atom ([H]) | 456.3 |
| C-H | COC1CCCC([C]2CC2)N1 + hydrogen atom ([H]) | 447.5 |
| C-H | COC1CC[CH]C(C2CC2)N1 + hydrogen atom ([H]) | 420.9 |
| C-H | COC1[CH]CCC(C2CC2)N1 + hydrogen atom ([H]) | 419.7 |
| C-H | COC1C[CH]CC(C2CC2)N1 + hydrogen atom ([H]) | 411.5 |
| C-H | [CH2]OC1CCCC(C2CC2)N1 + hydrogen atom ([H]) | 408.3 |
| N-H | COC1CCCC(C2CC2)[N]1 + hydrogen atom ([H]) | 399.0 |
| C-C | COC1CCC[CH]N1 + [CH]1CC1 | 396.2 |
| C-H | CO[C]1CCCC(C2CC2)N1 + hydrogen atom ([H]) | 394.6 |
| C-H | COC1CCC[C](C2CC2)N1 + hydrogen atom ([H]) | 384.6 |
| C-O | methoxy radical (C[O]) + [CH]1CCCC(C2CC2)N1 | 350.2 |
| C-O | methyl radical ([CH3]) + [O]C1CCCC(C2CC2)N1 | 347.4 |

COC1CCCC(CN)N1

| bond | radicals formed | enthalpy of homolysis (kJ/mol) |
| --- | --- | --- |
| C-H | COC1[CH]CCC(CN)N1 + hydrogen atom ([H]) | 424.9 |
| N-H | COC1CCCC(C[NH])N1 + hydrogen atom ([H]) | 417.9 |
| C-H | COC1CC[CH]C(CN)N1 + hydrogen atom ([H]) | 416.8 |
| C-H | COC1C[CH]CC(CN)N1 + hydrogen atom ([H]) | 414.8 |
| C-H | [CH2]OC1CCCC(CN)N1 + hydrogen atom ([H]) | 398.8 |
| N-H | COC1CCCC(CN)[N]1 + hydrogen atom ([H]) | 397.8 |
| C-H | COC1CCCC([CH]N)N1 + hydrogen atom ([H]) | 390.1 |
| C-H | CO[C]1CCCC(CN)N1 + hydrogen atom ([H]) | 386.8 |
| C-H | COC1CCC[C](CN)N1 + hydrogen atom ([H]) | 382.3 |
| C-N | [CH2]C1CCCC(OC)N1 + amino radical ([NH2]) | 360.0 |
| C-O | methyl radical ([CH3]) + NCC1CCCC([O])N1 | 352.1 |
| C-O | methoxy radical (C[O]) + NCC1CCC[CH]N1 | 346.9 |
| C-C | COC1CCC[CH]N1 + [CH2]N | 328.8 |

COC1CCCC(Cc2ccccc2)N1

| bond | radicals formed | enthalpy of homolysis (kJ/mol) |
| --- | --- | --- |
| C-H | COC1CCCC(Cc2cc[c]cc2)N1 + hydrogen atom ([H]) | 472.4 |
| C-H | COC1CCCC(Cc2[c]cccc2)N1 + hydrogen atom ([H]) | 470.9 |
| C-H | COC1CCCC(Cc2c[c]ccc2)N1 + hydrogen atom ([H]) | 470.7 |
| C-C | [CH2]C1CCCC(OC)N1 + phenyl radical ([c]1ccccc1) | 440.4 |
| C-H | COC1[CH]CCC(Cc2ccccc2)N1 + hydrogen atom ([H]) | 424.6 |
| C-H | COC1CC[CH]C(Cc2ccccc2)N1 + hydrogen atom ([H]) | 421.2 |
| C-H | COC1C[CH]CC(Cc2ccccc2)N1 + hydrogen atom ([H]) | 416.1 |
| N-H | COC1CCCC(Cc2ccccc2)[N]1 + hydrogen atom ([H]) | 408.2 |
| C-H | [CH2]OC1CCCC(Cc2ccccc2)N1 + hydrogen atom ([H]) | 402.6 |
| C-H | CO[C]1CCCC(Cc2ccccc2)N1 + hydrogen atom ([H]) | 396.5 |
| C-H | COC1CCC[C](Cc2ccccc2)N1 + hydrogen atom ([H]) | 385.3 |
| C-H | COC1CCCC([CH]c2ccccc2)N1 + hydrogen atom ([H]) | 379.2 |
| C-O | methoxy radical (C[O]) + [CH]1CCCC(Cc2ccccc2)N1 | 357.4 |
| C-O | methyl radical ([CH3]) + [O]C1CCCC(Cc2ccccc2)N1 | 355.0 |
| C-C | COC1CCC[CH]N1 + benzyl radical ([CH2]c1ccccc1) | 317.5 |

COC1CCCC(Cl)N1

| bond | radicals formed | enthalpy of homolysis (kJ/mol) |
| --- | --- | --- |
| C-H | COC1[CH]CCC(Cl)N1 + hydrogen atom ([H]) | 421.3 |
| C-H | COC1C[CH]CC(Cl)N1 + hydrogen atom ([H]) | 419.9 |
| N-H | COC1CCCC(Cl)[N]1 + hydrogen atom ([H]) | 414.5 |
| C-H | [CH2]OC1CCCC(Cl)N1 + hydrogen atom ([H]) | 405.0 |
| C-H | COC1CCC[C](Cl)N1 + hydrogen atom ([H]) | 397.1 |
| C-H | CO[C]1CCCC(Cl)N1 + hydrogen atom ([H]) | 389.9 |
| C-O | methoxy radical (C[O]) + ClC1CCC[CH]N1 | 351.0 |
| C-Cl | COC1CCC[CH]N1 + chlorine atom ([Cl]) | 350.5 |
| C-O | methyl radical ([CH3]) + [O]C1CCCC(Cl)N1 | 345.2 |

COC1CCCC(F)N1

| bond | radicals formed | enthalpy of homolysis (kJ/mol) |
| --- | --- | --- |
| C-F | COC1CCC[CH]N1 + fluorine atom ([F]) | 484.5 |
| C-H | COC1[CH]CCC(F)N1 + hydrogen atom ([H]) | 424.3 |
| C-H | COC1C[CH]CC(F)N1 + hydrogen atom ([H]) | 419.7 |
| C-H | COC1CC[CH]C(F)N1 + hydrogen atom ([H]) | 419.1 |
| N-H | COC1CCCC(F)[N]1 + hydrogen atom ([H]) | 413.4 |
| C-H | COC1CCC[C](F)N1 + hydrogen atom ([H]) | 413.0 |
| C-H | [CH2]OC1CCCC(F)N1 + hydrogen atom ([H]) | 403.3 |
| C-H | CO[C]1CCCC(F)N1 + hydrogen atom ([H]) | 392.8 |
| C-O | methoxy radical (C[O]) + FC1CCC[CH]N1 | 354.7 |
| C-O | methyl radical ([CH3]) + [O]C1CCCC(F)N1 | 348.3 |

COC1CCCC(NC(C)=O)N1

| bond | radicals formed | enthalpy of homolysis (kJ/mol) |
| --- | --- | --- |
| N-H | COC1CCCC([N]C(C)=O)N1 + hydrogen atom ([H]) | 451.3 |
| C-H | COC1[CH]CCC(NC(C)=O)N1 + hydrogen atom ([H]) | 414.8 |
| C-H | [CH2]C(=O)NC1CCCC(OC)N1 + hydrogen atom ([H]) | 411.3 |
| C-H | COC1CC[CH]C(NC(C)=O)N1 + hydrogen atom ([H]) | 408.2 |
| C-H | [CH2]OC1CCCC(NC(C)=O)N1 + hydrogen atom ([H]) | 401.3 |
| C-H | COC1C[CH]CC(NC(C)=O)N1 + hydrogen atom ([H]) | 399.3 |
| C-N | COC1CCCC([NH])N1 + acetyl radical (C[C]=O) | 393.6 |
| N-H | COC1CCCC(NC(C)=O)[N]1 + hydrogen atom ([H]) | 388.7 |
| C-H | COC1CCC[C](NC(C)=O)N1 + hydrogen atom ([H]) | 387.0 |
| C-N | COC1CCC[CH]N1 + CC([NH])=O | 384.2 |
| C-H | CO[C]1CCCC(NC(C)=O)N1 + hydrogen atom ([H]) | 381.6 |
| C-C | COC1CCCC(N[C]=O)N1 + methyl radical ([CH3]) | 368.8 |
| C-O | methoxy radical (C[O]) + CC(=O)NC1CCC[CH]N1 | 345.6 |
| C-O | methyl radical ([CH3]) + CC(=O)NC1CCCC([O])N1 | 343.6 |